Calculated positions (Å) and forces (kcal/mol/Å, ±0.2), one bond to hydrogen stretched or pressed. Atoms in the order of the SMILES, hydrogens last

molecule,bond,relaxed length (Å),length (Å),"force on H, away from its neighbour (kcal/mol/Å)",energy above the relaxed shape (kcal/mol)
CC(C)CNC(=O)COS(C)(=O)=O,C8–H25,1.084,0.998,88.2,3.5
O=C(CB(O)O)/N=C/c1ccccc1,C13–H23,1.080,0.994,90.3,3.6
C#CCN(C)[N+](=O)[O-],C5–H12,1.091,1.200,-60.2,3.6

CC(C)CNC(=O)COS(C)(=O)=O

atom,x (Å),y (Å),z (Å),Fx (kcal/mol/Å),Fy (kcal/mol/Å),Fz (kcal/mol/Å)
C1,-0.278,-1.229,-2.427,0.5,0.2,-0.4
C2,0.392,0.136,-2.513,-0.2,-0.9,-0.3
C3,1.262,0.241,-3.758,0.1,-0.5,-0.5
C4,1.240,0.416,-1.277,0.2,0.3,0.0
N5,0.468,0.446,-0.049,-0.3,-0.2,0.3
C6,-0.162,1.568,0.336,1.8,-0.7,0.7
O7,-0.149,2.620,-0.283,-0.5,-0.3,0.3
C8,-0.924,1.531,1.651,76.2,-35.0,11.6
O9,-1.215,0.203,2.137,0.1,-1.0,0.7
S10,-0.208,-0.492,3.142,0.2,-0.8,-0.4
C11,-1.368,-1.424,4.068,-0.3,-0.2,-0.2
O12,0.404,0.498,3.962,0.0,0.1,0.0
O13,0.609,-1.394,2.395,-0.1,0.4,0.1
H14,0.473,-2.022,-2.381,-0.1,0.2,0.0
H15,-0.909,-1.308,-1.542,-0.2,-0.1,0.3
H16,-0.902,-1.411,-3.301,0.0,0.0,0.1
H17,-0.378,0.909,-2.555,-0.2,0.4,0.0
H18,0.674,0.068,-4.659,0.3,0.1,0.4
H19,2.061,-0.505,-3.735,-0.3,0.2,0.2
H20,1.722,1.225,-3.837,0.1,0.2,-0.1
H21,1.734,1.381,-1.383,0.0,0.0,0.0
H22,2.006,-0.354,-1.167,0.1,-0.1,-0.1
H23,0.442,-0.368,0.543,0.0,0.4,-0.3
H24,-0.366,2.085,2.404,1.3,-0.7,-0.1
H25,-1.811,1.965,1.504,-78.7,37.7,-12.7
H26,-2.017,-0.740,4.605,0.0,0.1,0.0
H27,-1.930,-2.050,3.381,0.2,0.1,0.3
H28,-0.791,-2.035,4.756,0.0,0.1,0.0

O=C(CB(O)O)/N=C/c1ccccc1

atom,x (Å),y (Å),z (Å),Fx (kcal/mol/Å),Fy (kcal/mol/Å),Fz (kcal/mol/Å)
O1,-1.704,1.535,-2.172,0.4,0.1,0.4
C2,-0.901,1.772,-1.302,-0.6,-0.1,-0.5
C3,-0.416,3.139,-0.937,-0.3,0.2,-0.4
B4,1.162,3.333,-1.126,-0.2,0.2,0.1
O5,2.032,2.340,-0.846,0.2,0.0,-0.2
O6,1.687,4.523,-1.529,0.6,-0.2,-0.1
N7,-0.253,0.736,-0.554,-0.2,-0.1,0.0
C8,-0.976,-0.286,-0.292,0.6,0.4,0.0
C9,-0.475,-1.459,0.417,-0.6,-0.2,-0.5
C10,0.847,-1.543,0.864,0.4,-0.6,0.6
C11,1.285,-2.682,1.520,-0.3,0.4,-0.2
C12,0.408,-3.745,1.737,0.6,1.4,-0.6
C13,-0.908,-3.667,1.298,54.5,66.3,-13.7
C14,-1.348,-2.525,0.639,1.7,1.0,0.3
H15,-0.595,3.277,0.135,-0.1,0.1,0.3
H16,-1.009,3.873,-1.480,0.3,-0.3,0.2
H17,1.546,1.544,-0.589,0.0,-0.2,0.1
H18,1.023,5.179,-1.733,-0.3,0.3,0.0
H19,-2.020,-0.309,-0.610,-0.3,0.0,-0.1
H20,1.518,-0.713,0.695,0.1,0.2,-0.1
H21,2.306,-2.747,1.865,0.3,0.1,0.0
H22,0.754,-4.632,2.249,-0.1,0.0,0.1
H23,-1.533,-4.424,1.452,-56.7,-68.8,14.1
H24,-2.370,-2.457,0.291,-0.1,-0.1,-0.1

C#CCN(C)[N+](=O)[O-]

atom,x (Å),y (Å),z (Å),Fx (kcal/mol/Å),Fy (kcal/mol/Å),Fz (kcal/mol/Å)
C1,-0.017,-0.813,-2.478,1.1,0.6,1.9
C2,0.549,-0.482,-1.466,-1.2,-0.8,-1.9
C3,1.185,-0.066,-0.213,0.1,0.4,-0.3
N4,0.225,0.203,0.852,-2.1,2.0,-1.9
C5,-0.719,1.286,0.618,-36.5,-15.2,-35.8
N6,-0.359,-0.947,1.380,-1.5,-1.1,1.4
O7,0.273,-1.984,1.292,0.0,0.4,-0.2
O8,-1.434,-0.806,1.937,0.9,0.0,-0.7
H9,-0.505,-1.118,-3.370,0.0,0.0,-0.1
H10,1.739,0.858,-0.362,-0.1,-0.1,0.0
H11,1.877,-0.827,0.131,0.2,-0.1,0.2
H12,-1.552,0.985,-0.192,41.8,15.5,40.5
H13,-1.199,1.558,1.550,-1.6,-1.0,-1.5
H14,-0.140,2.128,0.249,-1.2,-0.7,-1.7